**Vibrations, calculated (gas phase, harmonic)**

O=C(Br)CCC(=O)CCl, C5H6BrClO2:

Frequencies (harmonic, cm-1): 23, 41, 52, 87, 142, 218, 242, 330, 374, 402, 462, 474, 619, 682, 735, 807, 868, 945, 952, 1003, 1058, 1143, 1201, 1218, 1253, 1288, 1370, 1405, 1442, 1453, 1464, 1777, 1847, 3061, 3078, 3084, 3109, 3128, 3171
Zero-point energy: 2.852 eV
Entropy at 298.15 K (vibrations below 60 cm^-1 counted as 60): 434.1 J/(mol K)
Rotational constants (GHz): 3.282, 0.311, 0.307

COC(=O)[C@H]1CN1c1ccco1, C8H9NO3:

Frequencies (harmonic, cm-1): 32, 48, 79, 111, 154, 194, 213, 246, 328, 392, 436, 460, 610, 634, 668, 709, 739, 781, 820, 858, 869, 879, 895, 909, 959, 1022, 1032, 1049, 1102, 1113, 1141, 1150, 1186, 1187, 1215, 1225, 1245, 1250, 1314, 1414, 1441, 1482, 1497, 1498, 1508, 1554, 1656, 1807, 3067, 3140, 3150, 3183, 3201, 3247, 3263, 3280, 3294
Zero-point energy: 4.459 eV
Entropy at 298.15 K (vibrations below 60 cm^-1 counted as 60): 437.2 J/(mol K)
Rotational constants (GHz): 2.461, 0.461, 0.444

CC/C=C\OCS(C)(=O)=O, C6H12O3S:

Frequencies (harmonic, cm-1): 14, 32, 42, 98, 165, 180, 196, 245, 257, 274, 324, 356, 418, 453, 519, 529, 671, 694, 746, 795, 808, 879, 929, 937, 971, 978, 1018, 1043, 1097, 1160, 1167, 1187, 1252, 1299, 1309, 1335, 1348, 1355, 1383, 1413, 1432, 1457, 1464, 1472, 1497, 1505, 1514, 1729, 3037, 3042, 3043, 3063, 3093, 3118, 3118, 3140, 3171, 3178, 3178, 3203
Zero-point energy: 4.918 eV
Entropy at 298.15 K (vibrations below 60 cm^-1 counted as 60): 453.7 J/(mol K)
Rotational constants (GHz): 2.330, 0.582, 0.546

CO[C@H]1C=C(c2ccncc2)C1, C10H11NO:

Frequencies (harmonic, cm-1): 45, 57, 89, 142, 160, 198, 272, 319, 383, 391, 422, 485, 517, 560, 675, 692, 748, 781, 837, 866, 883, 929, 975, 982, 1004, 1006, 1009, 1049, 1081, 1088, 1104, 1121, 1170, 1185, 1206, 1211, 1238, 1246, 1256, 1288, 1322, 1367, 1381, 1444, 1473, 1482, 1500, 1515, 1527, 1598, 1637, 1672, 2994, 3000, 3051, 3056, 3110, 3145, 3172, 3175, 3196, 3198, 3210
Zero-point energy: 5.139 eV
Entropy at 298.15 K (vibrations below 60 cm^-1 counted as 60): 429.5 J/(mol K)
Rotational constants (GHz): 3.443, 0.415, 0.380